A relaxed molecule, computed positions (Å). Atoms in the order of the SMILES, hydrogens last

17
C8H5F3O
C -1.994 1.170 3.225
C -1.005 1.138 2.539
C 0.187 1.089 1.699
C -0.035 0.279 0.469
C -1.099 -0.391 -0.037
C -0.658 -0.974 -1.269
C 0.638 -0.608 -1.400
C 1.648 -0.880 -2.452
F 2.739 -1.474 -1.959
F 1.127 -1.681 -3.383
F 2.060 0.239 -3.057
O 1.043 0.158 -0.355
H -2.862 1.201 3.837
H 0.482 2.102 1.419
H 1.019 0.665 2.266
H -2.072 -0.456 0.414
H -1.218 -1.581 -1.955

Bonds of each atom but hydrogen, with their lengths:
C1: C2 1.204, H13 1.063
C2: C1 1.204, C3 1.459
C3: C2 1.459, C4 1.489, H14 1.092, H15 1.092
C4: C3 1.489, C5 1.355, O12 1.362
C5: C4 1.355, C6 1.433, H16 1.074
C6: C5 1.433, C7 1.353, H17 1.074
C7: C6 1.353, C8 1.484, O12 1.357
C8: C7 1.484, F9 1.336, F10 1.334, F11 1.337
F9: C8 1.336
F10: C8 1.334
F11: C8 1.337
O12: C4 1.362, C7 1.357

Triple bond: C1#C2
Aromatic bonds: C4:C5, C4:O12, C5:C6, C6:C7, C7:O12

SMILES: C#CCc1ccc(C(F)(F)F)o1